A relaxed molecule: calculated positions (Å); atoms in the order of the SMILES, hydrogens last

O/C(=C/C1CC1)COc1ccccc1

Bonds of each atom but hydrogen, with their lengths:
O1: C2 1.370, H15 0.963
C2: O1 1.370, C3 1.334, C7 1.500
C3: C2 1.334, C4 1.473, H16 1.085
C4: C3 1.473, C5 1.508, C6 1.513, H17 1.080
C5: C4 1.508, C6 1.499, H18 1.079, H19 1.079
C6: C4 1.513, C5 1.499, H20 1.079, H21 1.079
C7: C2 1.500, O8 1.426, H22 1.089, H23 1.088
O8: C7 1.426, C9 1.372
C9: O8 1.372, C10 1.393, C14 1.391
C10: C9 1.393, C11 1.386, H24 1.081
C11: C10 1.386, C12 1.394, H25 1.081
C12: C11 1.394, C13 1.386, H26 1.081
C13: C12 1.386, C14 1.394, H27 1.082
C14: C9 1.391, C13 1.394, H28 1.079

atom x y z
O1 1.687 -2.265 0.265
C2 1.359 -1.020 0.732
C3 2.146 0.021 0.456
C4 1.935 1.411 0.897
C5 3.133 2.315 1.049
C6 2.188 2.525 -0.095
C7 0.127 -1.001 1.587
O8 -0.908 -1.796 1.012
C9 -1.627 -1.251 -0.021
C10 -2.711 -2.010 -0.457
C11 -3.508 -1.546 -1.491
C12 -3.233 -0.322 -2.098
C13 -2.151 0.424 -1.659
C14 -1.337 -0.030 -0.622
H15 0.887 -2.801 0.296
H16 3.017 -0.169 -0.162
H17 1.135 1.587 1.601
H18 3.123 3.031 1.856
H19 4.098 1.884 0.831
H20 2.517 2.232 -1.080
H21 1.535 3.384 -0.066
H22 0.333 -1.484 2.541
H23 -0.226 0.011 1.772
H24 -2.913 -2.954 0.030
H25 -4.349 -2.140 -1.821
H26 -3.855 0.039 -2.905
H27 -1.921 1.372 -2.127
H28 -0.484 0.558 -0.320